## Computed bond dissociation enthalpies (gas phase, 298.15 K, from a machine-learned potential, ±0.5 kcal/mol)

### Clc1ccc(Br)s1

{"bond": "C-Br", "radicals_formed": "Clc1cc[c]s1 + bromine atom ([Br])", "bond_dissociation_enthalpy_kcal_per_mol": 83.3}
{"bond": "C-Cl", "radicals_formed": "chlorine atom ([Cl]) + Brc1cc[c]s1", "bond_dissociation_enthalpy_kcal_per_mol": 97.4}
{"bond": "C-H", "radicals_formed": "Clc1c[c]c(Br)s1 + hydrogen atom ([H])", "bond_dissociation_enthalpy_kcal_per_mol": 116.8}
{"bond": "C-H", "radicals_formed": "Clc1[c]cc(Br)s1 + hydrogen atom ([H])", "bond_dissociation_enthalpy_kcal_per_mol": 117.0}

### C#CC1(C=O)CCCC1P(C)CC

{"bond": "C-C", "radicals_formed": "C#C[C]1CCCC1P(C)CC + formyl radical ([CH]=O)", "bond_dissociation_enthalpy_kcal_per_mol": 67.2}
{"bond": "C-P", "radicals_formed": "C#CC1(C=O)[CH]CCC1 + CC[P]C", "bond_dissociation_enthalpy_kcal_per_mol": 69.0}
{"bond": "C-P", "radicals_formed": "C#CC1(C=O)CCCC1[P]C + ethyl radical ([CH2]C)", "bond_dissociation_enthalpy_kcal_per_mol": 72.9}
{"bond": "C-P", "radicals_formed": "C#CC1(C=O)CCCC1[P]CC + methyl radical ([CH3])", "bond_dissociation_enthalpy_kcal_per_mol": 75.0}
{"bond": "C-C", "radicals_formed": "C#CC1(C=O)CCCC1P([CH2])C + methyl radical ([CH3])", "bond_dissociation_enthalpy_kcal_per_mol": 84.6}
{"bond": "C-H", "radicals_formed": "C#CC1([C]=O)CCCC1P(C)CC + hydrogen atom ([H])", "bond_dissociation_enthalpy_kcal_per_mol": 90.7}
{"bond": "C-H", "radicals_formed": "C#CC1(C=O)CCC[C]1P(C)CC + hydrogen atom ([H])", "bond_dissociation_enthalpy_kcal_per_mol": 91.1}
{"bond": "C-H", "radicals_formed": "C#CC1(C=O)CCCC1P(C)[CH]C + hydrogen atom ([H])", "bond_dissociation_enthalpy_kcal_per_mol": 96.0}
{"bond": "C-H", "radicals_formed": "C#CC1(C=O)CC[CH]C1P(C)CC + hydrogen atom ([H])", "bond_dissociation_enthalpy_kcal_per_mol": 97.2}
{"bond": "C-H", "radicals_formed": "C#CC1(C=O)C[CH]CC1P(C)CC + hydrogen atom ([H])", "bond_dissociation_enthalpy_kcal_per_mol": 97.6}
{"bond": "C-H", "radicals_formed": "C#CC1(C=O)CCCC1P([CH2])CC + hydrogen atom ([H])", "bond_dissociation_enthalpy_kcal_per_mol": 97.7}
{"bond": "C-H", "radicals_formed": "C#CC1(C=O)[CH]CCC1P(C)CC + hydrogen atom ([H])", "bond_dissociation_enthalpy_kcal_per_mol": 97.8}
{"bond": "C-H", "radicals_formed": "C#CC1(C=O)CCCC1P(C)C[CH2] + hydrogen atom ([H])", "bond_dissociation_enthalpy_kcal_per_mol": 99.4}
{"bond": "C-C", "radicals_formed": "[C]#C + CCP(C)C1CCC[C]1C=O", "bond_dissociation_enthalpy_kcal_per_mol": 108.7}
{"bond": "C-H", "radicals_formed": "[C]#CC1(C=O)CCCC1P(C)CC + hydrogen atom ([H])", "bond_dissociation_enthalpy_kcal_per_mol": 133.6}

### OB(O)c1c[nH]c2ccccc12

{"bond": "N-H", "radicals_formed": "OB(O)C1=C[N]c2ccccc21 + hydrogen atom ([H])", "bond_dissociation_enthalpy_kcal_per_mol": 93.7}
{"bond": "C-H", "radicals_formed": "OB(O)c1c[nH]c2ccc[c]c12 + hydrogen atom ([H])", "bond_dissociation_enthalpy_kcal_per_mol": 110.9}
{"bond": "C-H", "radicals_formed": "OB(O)c1c[nH]c2cc[c]cc12 + hydrogen atom ([H])", "bond_dissociation_enthalpy_kcal_per_mol": 113.1}
{"bond": "C-H", "radicals_formed": "OB(O)c1c[nH]c2c[c]ccc12 + hydrogen atom ([H])", "bond_dissociation_enthalpy_kcal_per_mol": 113.2}
{"bond": "C-H", "radicals_formed": "OB(O)c1c[nH]c2[c]cccc12 + hydrogen atom ([H])", "bond_dissociation_enthalpy_kcal_per_mol": 113.3}
{"bond": "O-H", "radicals_formed": "[O]B(O)c1c[nH]c2ccccc12 + hydrogen atom ([H])", "bond_dissociation_enthalpy_kcal_per_mol": 114.8}
{"bond": "C-H", "radicals_formed": "OB(O)c1[c][nH]c2ccccc12 + hydrogen atom ([H])", "bond_dissociation_enthalpy_kcal_per_mol": 117.6}
{"bond": "C-B", "radicals_formed": "O[B]O + [c]1c[nH]c2ccccc12", "bond_dissociation_enthalpy_kcal_per_mol": 128.1}
{"bond": "B-O", "radicals_formed": "hydroxyl radical ([OH]) + O[B]c1c[nH]c2ccccc12", "bond_dissociation_enthalpy_kcal_per_mol": 147.1}

### Cc1cccc(C=[N+]=[N-])c1

{"bond": "C-H", "radicals_formed": "[CH2]c1cccc(C=[N+]=[N-])c1 + hydrogen atom ([H])", "bond_dissociation_enthalpy_kcal_per_mol": 89.7}
{"bond": "C-H", "radicals_formed": "Cc1cccc([C]=[N+]=[N-])c1 + hydrogen atom ([H])", "bond_dissociation_enthalpy_kcal_per_mol": 93.9}
{"bond": "C-C", "radicals_formed": "methyl radical ([CH3]) + [N-]=[N+]=Cc1c[c]ccc1", "bond_dissociation_enthalpy_kcal_per_mol": 103.2}
{"bond": "C-C", "radicals_formed": "Cc1c[c]ccc1 + [CH]=[N+]=[N-]", "bond_dissociation_enthalpy_kcal_per_mol": 104.0}
{"bond": "C-H", "radicals_formed": "Cc1c[c]cc(C=[N+]=[N-])c1 + hydrogen atom ([H])", "bond_dissociation_enthalpy_kcal_per_mol": 112.5}
{"bond": "C-H", "radicals_formed": "Cc1[c]c(C=[N+]=[N-])ccc1 + hydrogen atom ([H])", "bond_dissociation_enthalpy_kcal_per_mol": 112.9}
{"bond": "C-H", "radicals_formed": "Cc1[c]ccc(C=[N+]=[N-])c1 + hydrogen atom ([H])", "bond_dissociation_enthalpy_kcal_per_mol": 113.2}
{"bond": "C-H", "radicals_formed": "Cc1cc[c]c(C=[N+]=[N-])c1 + hydrogen atom ([H])", "bond_dissociation_enthalpy_kcal_per_mol": 113.4}

### CC(=O)Oc1cccc(OCC#N)c1

{"bond": "C-O", "radicals_formed": "CC(=O)Oc1cccc([O])c1 + [CH2]C#N", "bond_dissociation_enthalpy_kcal_per_mol": 55.2}
{"bond": "C-O", "radicals_formed": "acetyl radical (C[C]=O) + N#CCOc1cccc([O])c1", "bond_dissociation_enthalpy_kcal_per_mol": 76.3}
{"bond": "C-H", "radicals_formed": "CC(=O)Oc1cccc(O[CH]C#N)c1 + hydrogen atom ([H])", "bond_dissociation_enthalpy_kcal_per_mol": 88.8}
{"bond": "C-C", "radicals_formed": "methyl radical ([CH3]) + N#CCOc1cccc(O[C]=O)c1", "bond_dissociation_enthalpy_kcal_per_mol": 93.9}
{"bond": "C-H", "radicals_formed": "[CH2]C(=O)Oc1cccc(OCC#N)c1 + hydrogen atom ([H])", "bond_dissociation_enthalpy_kcal_per_mol": 98.5}
{"bond": "C-O", "radicals_formed": "CC([O])=O + N#CCOc1c[c]ccc1", "bond_dissociation_enthalpy_kcal_per_mol": 100.4}
{"bond": "C-O", "radicals_formed": "CC(=O)Oc1c[c]ccc1 + N#CC[O]", "bond_dissociation_enthalpy_kcal_per_mol": 103.0}
{"bond": "C-H", "radicals_formed": "CC(=O)Oc1[c]c(OCC#N)ccc1 + hydrogen atom ([H])", "bond_dissociation_enthalpy_kcal_per_mol": 112.4}
{"bond": "C-H", "radicals_formed": "CC(=O)Oc1c[c]cc(OCC#N)c1 + hydrogen atom ([H])", "bond_dissociation_enthalpy_kcal_per_mol": 113.3}
{"bond": "C-C", "radicals_formed": "[CH2]Oc1cccc(OC(C)=O)c1 + [C]#N", "bond_dissociation_enthalpy_kcal_per_mol": 113.4}
{"bond": "C-H", "radicals_formed": "CC(=O)Oc1cc[c]c(OCC#N)c1 + hydrogen atom ([H])", "bond_dissociation_enthalpy_kcal_per_mol": 114.1}
{"bond": "C-H", "radicals_formed": "CC(=O)Oc1[c]ccc(OCC#N)c1 + hydrogen atom ([H])", "bond_dissociation_enthalpy_kcal_per_mol": 115.3}

### CNc1nccc(C(=O)OC)n1

{"bond": "C-N", "radicals_formed": "methyl radical ([CH3]) + COC(=O)c1ccnc([NH])n1", "bond_dissociation_enthalpy_kcal_per_mol": 86.6}
{"bond": "C-O", "radicals_formed": "CNc1nccc(C([O])=O)n1 + methyl radical ([CH3])", "bond_dissociation_enthalpy_kcal_per_mol": 87.7}
{"bond": "C-H", "radicals_formed": "[CH2]Nc1nccc(C(=O)OC)n1 + hydrogen atom ([H])", "bond_dissociation_enthalpy_kcal_per_mol": 92.1}
{"bond": "C-C", "radicals_formed": "CNc1n[c]ccn1 + CO[C]=O", "bond_dissociation_enthalpy_kcal_per_mol": 98.3}
{"bond": "C-H", "radicals_formed": "[CH2]OC(=O)c1ccnc(NC)n1 + hydrogen atom ([H])", "bond_dissociation_enthalpy_kcal_per_mol": 99.1}
{"bond": "C-O", "radicals_formed": "CNc1nccc([C]=O)n1 + methoxy radical (C[O])", "bond_dissociation_enthalpy_kcal_per_mol": 100.9}
{"bond": "N-H", "radicals_formed": "C[N]c1nccc(C(=O)OC)n1 + hydrogen atom ([H])", "bond_dissociation_enthalpy_kcal_per_mol": 101.4}
{"bond": "C-H", "radicals_formed": "CNc1n[c]cc(C(=O)OC)n1 + hydrogen atom ([H])", "bond_dissociation_enthalpy_kcal_per_mol": 106.6}
{"bond": "C-N", "radicals_formed": "C[NH] + COC(=O)c1ccn[c]n1", "bond_dissociation_enthalpy_kcal_per_mol": 109.1}
{"bond": "C-H", "radicals_formed": "CNc1nc[c]c(C(=O)OC)n1 + hydrogen atom ([H])", "bond_dissociation_enthalpy_kcal_per_mol": 117.4}